**Geometry and vibrations, calculated (gas phase, Å, at the energy minimum)**

**CS[C@@H]1CCC[C@@H](Cc2ccccc2)N1, C13H19NS**

Frequencies (harmonic, cm-1): 34, 45, 52, 72, 120, 143, 177, 210, 222, 265, 272, 341, 358, 364, 412, 451, 469, 510, 534, 588, 603, 628, 714, 721, 746, 763, 775, 819, 838, 862, 871, 875, 929, 940, 956, 973, 986, 989, 991, 1006, 1018, 1050, 1069, 1078, 1098, 1113, 1122, 1157, 1173, 1188, 1199, 1216, 1231, 1233, 1276, 1298, 1317, 1331, 1340, 1355, 1360, 1366, 1376, 1389, 1392, 1415, 1476, 1477, 1482, 1486, 1490, 1494, 1501, 1508, 1532, 1631, 1653, 2950, 3025, 3028, 3038, 3039, 3041, 3063, 3076, 3086, 3091, 3098, 3110, 3139, 3168, 3172, 3186, 3195, 3207, 3522
Zero-point energy: 8.106 eV
Entropy at 298.15 K (vibrations below 60 cm^-1 counted as 60): 502.1 J/(mol K)
Rotational constants (GHz): 0.901, 0.363, 0.302

34
C13H19NS
H -2.052 -1.705 1.792
H 0.401 3.870 -2.030
H 2.825 -0.853 -1.379
H -2.480 -3.650 0.314
H 0.866 1.743 2.403
C 1.718 3.127 0.998
C -0.440 2.489 -0.623
H -1.252 0.660 2.127
C -1.078 -0.495 0.329
H -1.946 -2.730 -1.083
H 0.942 -0.266 0.549
C -2.097 -1.557 0.710
H -2.331 1.162 0.823
H -1.160 -0.314 -0.754
C 0.637 -2.187 -0.047
C -0.325 1.877 0.627
H -1.281 2.241 -1.259
C 0.508 3.405 -1.060
H -3.101 -1.208 0.460
C 1.594 3.726 -0.249
H 2.555 3.374 1.637
N 0.250 -0.995 0.668
C -1.317 0.828 1.051
H 1.463 0.290 -1.544
C 1.916 -0.622 -1.933
C -0.354 -3.306 0.249
H 2.333 4.438 -0.587
H 2.175 -0.460 -2.977
H -0.239 -3.569 1.302
H -0.104 -4.185 -0.346
C -1.793 -2.867 -0.010
S 0.767 -2.007 -1.882
H 1.635 -2.466 0.292
C 0.765 2.209 1.432

**CS[C@@H]1CCC[C@@H](F)N1, C6H12FNS**

Frequencies (harmonic, cm-1): 59, 103, 152, 158, 189, 261, 288, 333, 403, 437, 498, 528, 695, 745, 773, 780, 845, 876, 897, 936, 950, 978, 992, 1045, 1076, 1102, 1120, 1168, 1216, 1237, 1290, 1292, 1350, 1358, 1360, 1375, 1385, 1398, 1428, 1477, 1478, 1487, 1493, 1503, 1514, 2987, 3044, 3045, 3048, 3057, 3093, 3101, 3102, 3115, 3131, 3146, 3544
Zero-point energy: 4.925 eV
Entropy at 298.15 K (vibrations below 60 cm^-1 counted as 60): 401.4 J/(mol K)
Rotational constants (GHz): 2.566, 0.850, 0.757

21
C6H12FNS
H -1.237 1.321 0.404
C 0.605 0.278 0.189
H 1.547 2.601 -1.400
H -2.557 -0.153 -1.116
H -0.569 1.382 -1.227
C -1.750 -1.392 0.454
S 1.616 1.643 0.821
H -1.098 -1.024 -1.560
H -0.501 -2.345 1.954
C 2.317 2.220 -0.734
H 1.260 -0.866 1.752
N 0.381 -0.609 1.323
H -2.267 -2.312 0.183
C -1.582 -0.474 -0.750
H 2.998 3.031 -0.488
H 1.187 -0.209 -0.604
C -0.406 -1.754 1.045
F 0.246 -2.606 0.116
H -2.331 -0.892 1.230
C -0.734 0.734 -0.366
H 2.876 1.426 -1.225

**CS[C@@H]1CCC[C@H](F)N1, C6H12FNS**

Frequencies (harmonic, cm-1): 77, 110, 153, 166, 218, 234, 287, 363, 378, 420, 504, 537, 565, 725, 786, 833, 866, 885, 932, 952, 978, 989, 998, 1068, 1106, 1120, 1152, 1170, 1194, 1234, 1287, 1298, 1334, 1350, 1350, 1369, 1380, 1395, 1421, 1475, 1480, 1491, 1494, 1499, 1506, 2948, 2967, 3027, 3051, 3054, 3057, 3094, 3109, 3115, 3144, 3154, 3514
Zero-point energy: 4.920 eV
Entropy at 298.15 K (vibrations below 60 cm^-1 counted as 60): 398.7 J/(mol K)
Rotational constants (GHz): 2.224, 0.900, 0.745

21
C6H12FNS
H 2.101 0.884 -2.155
C 2.585 0.752 -1.191
H -2.492 -0.217 -1.250
H -2.798 0.522 1.145
C -1.820 0.515 0.667
C -0.770 0.172 1.693
N 0.540 0.145 1.089
H 1.233 -0.056 1.800
H 2.201 1.468 -0.470
H -0.118 0.438 -1.513
C 0.654 -0.842 0.018
H -0.282 -1.286 -1.854
S 2.363 -0.923 -0.562
H 0.472 -1.867 0.377
C -0.359 -0.531 -1.073
H -1.019 -0.768 2.206
H -1.605 1.522 0.306
H -2.039 -1.479 -0.120
H 3.656 0.896 -1.310
F -0.739 1.140 2.679
C -1.765 -0.484 -0.483

**CS[C@@H]1CCC[C@H](N(C)C)N1, C8H18N2S**

Frequencies (harmonic, cm-1): 62, 75, 121, 130, 160, 168, 229, 245, 262, 272, 284, 327, 356, 368, 429, 461, 529, 542, 583, 725, 784, 823, 856, 884, 888, 938, 956, 975, 987, 1007, 1069, 1073, 1089, 1117, 1126, 1147, 1154, 1176, 1195, 1228, 1251, 1287, 1298, 1324, 1333, 1347, 1359, 1364, 1380, 1403, 1410, 1438, 1456, 1472, 1475, 1483, 1489, 1492, 1498, 1501, 1509, 1513, 1527, 2923, 2936, 2952, 2960, 3021, 3042, 3047, 3052, 3071, 3079, 3079, 3094, 3104, 3118, 3139, 3142, 3152, 3510
Zero-point energy: 7.118 eV
Entropy at 298.15 K (vibrations below 60 cm^-1 counted as 60): 458.5 J/(mol K)
Rotational constants (GHz): 1.589, 0.566, 0.491

29
C8H18N2S
C 2.131 -0.314 0.494
H -4.023 0.583 0.682
C -0.203 -0.958 1.128
S 2.569 1.712 -1.382
H 1.446 0.074 -2.728
H -0.256 -1.704 0.333
H 2.816 0.842 -3.555
H 1.276 -0.143 2.461
H 1.655 1.757 0.742
H 1.603 -1.797 1.974
C -0.687 0.383 0.584
H -3.263 -0.342 -1.433
C 1.579 0.995 -0.050
H -1.531 -0.620 -1.663
C 1.236 -0.835 1.614
H -0.856 -1.284 1.940
H -0.666 1.106 1.416
H 3.119 -0.434 -2.367
H 2.163 -1.046 -0.315
H -2.446 -1.600 -0.494
N 0.206 0.802 -0.491
H 3.150 -0.154 0.845
N -2.046 0.423 0.067
C -3.041 0.410 1.120
C -2.332 -0.596 -0.929
H -2.839 1.209 1.832
C 2.476 0.405 -2.620
H -3.083 -0.543 1.668
H -0.152 1.669 -0.876

**CS[C@@H]1CCC[C@H](N)N1, C6H14N2S**

Frequencies (harmonic, cm-1): 77, 111, 157, 170, 218, 231, 274, 299, 364, 388, 427, 508, 525, 544, 725, 785, 811, 839, 863, 887, 926, 954, 972, 983, 1002, 1066, 1075, 1116, 1138, 1146, 1193, 1215, 1266, 1292, 1302, 1329, 1348, 1360, 1364, 1384, 1395, 1416, 1474, 1480, 1489, 1492, 1499, 1503, 1662, 2942, 2954, 3023, 3033, 3048, 3053, 3084, 3104, 3106, 3144, 3153, 3494, 3498, 3583
Zero-point energy: 5.596 eV
Entropy at 298.15 K (vibrations below 60 cm^-1 counted as 60): 405.4 J/(mol K)
Rotational constants (GHz): 2.244, 0.902, 0.750

23
C6H14N2S
H 2.914 0.380 -0.030
S -2.577 -0.638 0.703
N 1.842 -1.363 -1.714
C 1.230 0.933 1.225
H -4.009 0.408 -0.845
H -2.327 0.480 -1.406
C -2.981 0.597 -0.547
H 1.585 1.939 1.451
H 1.612 -1.649 0.308
C -0.777 -0.476 0.775
H 1.573 1.132 -0.896
C 1.828 0.441 -0.087
H -0.729 1.187 2.126
H -2.908 1.606 -0.150
C -0.294 0.911 1.166
H -0.556 -1.753 -0.778
N -0.183 -0.852 -0.503
H 1.569 0.287 2.040
H -0.639 1.627 0.418
H 1.568 -2.314 -1.922
H -0.506 -1.177 1.579
H 1.480 -0.779 -2.458
C 1.285 -0.928 -0.455

**CS[C@@H]1CCC[C@@H](SC)N1, C7H15NS2**

Frequencies (harmonic, cm-1): 41, 60, 89, 132, 152, 168, 179, 232, 260, 287, 322, 361, 412, 476, 507, 586, 703, 743, 747, 779, 799, 854, 884, 926, 931, 971, 975, 978, 993, 1028, 1070, 1095, 1108, 1154, 1194, 1214, 1273, 1285, 1296, 1339, 1353, 1357, 1362, 1376, 1391, 1397, 1474, 1477, 1478, 1486, 1488, 1492, 1497, 1500, 2965, 3033, 3040, 3042, 3044, 3044, 3068, 3086, 3095, 3101, 3115, 3131, 3143, 3146, 3531
Zero-point energy: 5.909 eV
Entropy at 298.15 K (vibrations below 60 cm^-1 counted as 60): 453.6 J/(mol K)
Rotational constants (GHz): 1.398, 0.664, 0.533

25
C7H15NS2
H -2.209 -3.153 1.344
C 0.666 1.627 -0.242
H 0.120 2.455 -0.697
N 0.891 -0.784 -0.185
C 0.738 -0.862 1.251
H 0.928 2.566 1.686
H 1.344 -1.698 1.599
S 0.423 0.145 -2.591
H -1.023 0.982 -4.254
H -1.022 2.065 -2.858
S -0.977 -1.202 1.846
H -1.947 0.543 -2.807
H -1.263 -2.663 -0.063
C -1.040 1.023 -3.168
H 2.282 0.514 1.726
H -0.473 -3.498 1.303
H -0.551 1.633 1.535
H 1.034 0.394 2.969
C 1.206 0.438 1.893
H -0.923 0.230 -0.632
H 0.649 -1.659 -0.630
H 1.718 1.727 -0.516
C 0.510 1.647 1.276
C 0.160 0.309 -0.805
C -1.241 -2.779 1.020